# Computed vibrations of NC(=O)CC[C@H](Br)Cc1ccccc1, C11H14BrNO (gas phase, harmonic)

Harmonic vibrations (cm^-1): 23, 27, 31, 47, 61, 110, 173, 182, 185, 265, 282, 334, 356, 395, 410, 473, 504, 530, 547, 596, 623, 629, 647, 710, 760, 792, 833, 858, 873, 911, 941, 982, 987, 1004, 1019, 1040, 1051, 1071, 1090, 1106, 1128, 1169, 1176, 1194, 1200, 1232, 1237, 1292, 1312, 1323, 1341, 1361, 1381, 1411, 1432, 1464, 1470, 1480, 1490, 1535, 1630, 1634, 1656, 1762, 3026, 3045, 3049, 3083, 3091, 3099, 3128, 3164, 3176, 3186, 3195, 3207, 3611, 3752
Zero-point energy: 145.2 kcal/mol
Entropy at 298.15 K (vibrations below 60 cm^-1 counted as 60): 511.9 J/(mol K)
Rotational constants (GHz): 0.872, 0.291, 0.251